Computed reaction energies (isolated molecules, 298.15 K, ±3 kJ/mol)

reaction	type	ΔH (kJ/mol)	Gibbs energy of reaction (kJ/mol)
N#CCOC=Cc1ccc(F)cc1 + BrBr ⇌ N#CCOC(Br)C(Br)c1ccc(F)cc1	addition of bromine to the C=C bond	-107.9	-58.3
N#CCOC=Cc1ccc(F)cc1 + C=CC=C ⇌ N#CCOC1CC=CCC1c1ccc(F)cc1	Diels-Alder reaction with 1,3-butadiene	-160.0	-97.7
N#Cc1ccc(C=COCN)cc1 + Cl ⇌ N#Cc1ccc(CC(Cl)OCN)cc1	addition of hydrogen chloride to the C=C bond	-56.9	-12.4
N#Cc1ccc(C=COCN)cc1 + C ⇌ C#N + Cc1ccc(C=COCN)cc1	exchange of groups with methane	42.2	37.7